Geometry (calculated, isolated molecules, Å, at the energy minimum)

39
C13H24N2
C 0.7920 -2.5687 1.6536
H -2.3382 2.9381 -2.5504
C 1.5223 0.0853 0.0030
H 0.1838 0.8452 1.4392
C -2.3102 2.5749 -1.5245
C -1.1993 1.5511 -1.2942
H -0.1712 -1.0311 2.8070
H 0.9289 0.2989 -2.0378
C 0.3333 -0.1247 0.9514
H -1.7445 1.4459 0.7614
H -4.2435 1.6302 -1.9859
C 2.9376 -1.8791 0.4456
H 0.4130 2.8132 -1.9044
H 0.4796 -3.2241 2.4682
C -1.7573 0.7728 -0.1157
H 3.7561 -2.3369 -0.1111
C 0.6478 -1.1086 2.0885
C 2.2084 -2.9628 1.2345
N 2.0661 -1.1803 -0.4962
H 0.3054 2.6197 -0.1684
H 3.3944 -1.1629 1.1412
H -4.1698 2.3936 -0.3988
H -2.1586 3.4365 -0.8718
N -3.1206 0.5314 -0.5757
H 2.8059 -3.1970 2.1193
H 2.2892 0.5952 0.6101
H 1.5484 -0.7856 2.6205
H 0.1082 -2.7599 0.8266
H 2.2101 1.3814 -1.5390
C 0.2129 2.0826 -1.1173
H -1.1968 0.8576 -2.1418
H -1.6022 -1.0797 0.9340
C -0.9883 -0.4811 0.2544
H 2.5827 -0.9863 -1.3424
H -0.8181 -1.0920 -0.6349
C 1.2496 0.9624 -1.2290
H 2.1567 -3.8750 0.6380
H -3.7171 0.2051 0.1720
C -3.5969 1.8150 -1.1291
SMILES: C1CC[C@@H]2C[C@@H]3NCC[C@H]3CC[C@@H]2NC1

35
C12H21NO
C -0.3057 -1.0722 -0.7610
C 0.1214 1.3728 1.3587
H -0.9182 2.8028 2.6067
H 3.4243 0.4020 -1.7476
C 1.7033 0.2332 -3.0185
H 1.5894 -1.5221 0.2018
H -1.6056 -0.5519 -2.3544
H 1.5275 1.3115 -3.0261
H -0.0882 -0.1744 -4.1056
C -0.6037 -0.2678 -2.0225
H 2.6415 -1.1809 -1.6755
H -0.4573 -1.9911 1.8708
H -2.5807 1.1354 1.8970
C 0.9691 -0.6328 0.0313
N -1.6574 -0.5451 2.7098
C 2.4571 -0.1021 -1.7466
H 2.3500 0.0082 -3.8708
H -1.2404 -0.8094 3.5930
O 1.7715 0.3480 -0.5898
C -0.6528 1.7437 2.6178
C 0.3762 -0.4973 -3.1719
H 1.2225 -0.2796 2.1589
C -1.4546 -1.0008 0.2602
H -0.4878 1.6028 0.4803
H -2.4604 1.1202 3.6436
H 1.0319 1.9613 1.2612
C -0.7765 -0.9734 1.6295
H -0.0256 1.5763 3.4994
C 0.4742 -0.1138 1.3792
H -2.0225 -0.0805 0.1102
H 0.5581 -1.5723 -3.2740
H -2.1559 -1.8289 0.1721
H -0.6444 0.7973 -1.7794
C -1.9139 0.8940 2.7283
H -0.1666 -2.1131 -1.0659
SMILES: C1CC[C@@H]2C[C@@H]3NCCC[C@@H]3[C@@H]2OC1

35
C12H21NO
H 0.6628 -3.1297 -1.3820
O 0.1501 -0.4489 -1.7102
H -0.4263 3.8775 0.4314
H 2.4290 2.9240 0.8604
C -0.9241 -2.4441 0.7709
H -0.7379 -0.1212 2.3616
H -1.8121 -2.1896 1.3551
C -0.5295 -0.2251 -0.4867
H 0.2209 -1.6053 -3.3367
H 1.4695 1.9167 2.8357
H -0.3765 -3.1892 1.3527
H -1.5766 -4.1115 -0.4226
H 1.5344 4.0631 1.8763
N 0.8648 2.0941 2.0433
C 1.4288 3.1842 1.2409
H -0.4482 2.4996 -1.6078
C -0.3518 -2.9038 -1.7172
C -0.3753 -1.5496 -2.4273
C 0.7629 0.9046 1.2182
H -2.2996 -2.5977 -0.8923
C -0.0476 -1.2146 0.6019
H 0.9343 -1.5407 0.2486
H -1.6068 -0.3260 -0.6693
H 1.7393 0.6529 0.7662
C 0.2722 2.2707 -0.8211
H -1.4132 -1.3297 -2.7142
C -0.2231 1.1628 0.0863
H -1.1377 1.5113 0.5793
H 1.1938 1.9530 -1.3129
C 0.1989 -0.3569 1.8494
C -1.3593 -3.0529 -0.5715
H 0.9836 4.3012 -0.5353
H 0.8691 -0.8398 2.5616
C 0.5272 3.5031 0.0523
H -0.5960 -3.6424 -2.4850
SMILES: C1CC[C@@H]2C[C@@H]3NCCC[C@H]3[C@H]2OC1

35
C12H21NS
C 0.9367 1.2109 1.3150
H -2.3411 -1.4538 -3.5515
S 0.2438 -1.3347 -0.8265
H -1.6871 -0.6522 0.3188
H -0.9346 0.6198 2.1130
C -1.1156 -1.9103 -1.8760
H 0.1320 3.0260 0.3814
H 1.8606 -2.0405 1.2624
C -0.7111 -0.1775 0.1985
N 2.1991 0.5753 0.9594
H -1.9538 -2.1732 -1.2262
C -1.0222 1.3258 -1.9085
H 2.1598 -2.1003 2.9996
C 0.3733 -1.0257 2.4604
H -0.7240 -0.7775 -3.6487
H -1.7413 1.6631 0.0685
C 2.7137 -0.2519 2.0423
C -2.0946 0.4024 -2.4984
H 2.8716 1.2840 0.6981
H 1.1513 2.0395 -0.6626
H 2.7510 0.2981 2.9974
H -2.5488 0.8939 -3.3604
C -0.1138 0.1262 1.5805
H -0.0648 1.1080 -2.3871
H -1.2605 2.3647 -2.1491
H 0.3157 -0.6899 3.5000
H -2.9022 0.2536 -1.7746
H 3.7299 -0.5576 1.7953
C -0.8484 1.2327 -0.3999
C 1.8106 -1.4640 2.1845
H 1.0507 1.8447 2.2079
C -1.5624 -0.9508 -2.9703
H -0.3079 -1.8737 2.3666
C 0.3869 2.0004 0.1157
H -0.7526 -2.8353 -2.3253
SMILES: C1CC[C@@H]2C[C@@H]3NCCC[C@@H]3[C@@H]2SC1